# Geometry (computed, isolated molecules, Å, at the energy minimum)

## CC(C)(C)[C@H]1C[C@H](/C=N\O)[C@]2(C)CCCCN(C[C@@H]3CCCS3)[C@H]12, C20H36N2OS

60
C20H36N2OS
H -1.664 3.322 2.602
H 2.926 -0.657 -3.065
C -1.338 -4.672 2.061
C -0.563 -0.880 1.283
C 1.983 -1.204 -3.072
H -3.077 -4.791 0.768
H -1.128 -0.732 2.207
C -0.068 0.874 -0.450
H -0.432 -2.043 -2.136
H 0.598 3.152 2.148
O 3.021 2.554 2.821
H -0.662 1.357 -1.230
C 0.601 3.293 -0.519
H 1.101 3.131 -1.475
H -0.891 -5.662 2.049
H 1.646 1.475 -3.528
H -0.094 1.554 -3.234
H -3.456 1.907 1.767
C -2.082 -4.345 0.771
C 0.822 -0.327 -2.598
C 2.137 1.612 0.436
H -2.594 1.195 -0.403
C -2.322 0.629 0.492
C -1.466 2.725 1.709
H -3.063 -0.169 0.593
H 3.412 2.685 3.688
S -0.016 -3.421 2.207
C 2.527 0.761 1.606
H 0.152 1.487 2.388
H -0.632 -1.409 -3.771
C 0.636 2.029 0.350
H 3.234 0.188 -0.812
H 1.146 -0.884 -0.572
H -2.263 0.959 2.622
C 2.364 0.843 -0.871
H 2.509 -0.321 1.520
H -2.516 -2.470 -0.273
H -0.421 3.597 -0.740
C -2.125 -2.827 0.681
H -0.122 -2.527 -0.022
H -1.997 -4.594 2.925
C -0.695 -2.347 0.888
C 0.016 2.336 1.715
H 0.539 0.561 -4.540
H -1.337 -0.556 -2.389
C -2.426 1.543 1.712
H 2.557 1.550 -1.677
H -2.756 -2.430 1.481
H -1.689 3.377 0.861
N 2.981 1.150 2.735
H 2.752 2.511 0.489
H -1.530 -4.745 -0.082
H 1.805 -1.552 -4.091
H 1.103 4.117 -0.010
C -0.474 -1.129 -2.728
N -1.026 0.019 0.238
H 0.475 -0.672 1.541
H 2.093 -2.081 -2.430
C 1.066 0.060 -1.121
C 0.725 0.892 -3.517

Rotational constants (GHz): 0.259, 0.177, 0.153

## CC(C)(C)[C@H]1C[C@H](C[C@H]2CCCO2)N[C@@H]1CCCO, C16H31NO2

50
C16H31NO2
H -2.005 -0.790 -3.901
H 0.601 4.359 0.473
H 2.667 2.625 3.007
H 0.484 -1.556 -2.332
H 1.028 2.195 3.495
H -0.164 0.159 3.170
H 2.675 1.211 0.250
C -0.203 -1.690 -3.167
H -2.346 0.798 -2.011
C -1.836 -3.053 -2.117
H 2.098 2.606 -0.666
C 1.281 2.482 1.355
O 0.537 -2.854 0.396
C 0.127 0.167 1.055
C 2.391 2.261 0.326
C 1.789 2.041 2.728
H 0.012 -3.864 -2.942
C -0.010 1.712 0.994
H -1.052 1.201 -3.121
C -0.410 -0.484 2.324
H 0.055 -3.939 2.020
H -2.688 -3.691 -2.351
H -0.280 -2.206 3.586
H -1.601 2.238 -0.396
C -1.476 -0.889 -2.944
H 1.857 4.542 1.696
H 2.075 0.988 2.738
C -0.742 -3.117 -3.179
H -1.170 -3.350 -4.154
H -1.277 -2.970 1.395
H 1.212 -1.841 2.733
H 0.215 -2.036 -0.033
H -0.768 2.016 1.723
C 0.126 -1.885 2.622
H 0.201 4.173 2.182
C -0.378 0.652 -1.176
H 1.186 -0.092 0.960
O -2.280 -1.691 -2.073
C 0.964 3.977 1.427
N -0.537 -0.374 -0.142
H 3.279 2.821 0.620
H 0.650 0.574 -1.544
H 0.304 -1.413 -4.090
H -1.505 -0.505 2.267
H -1.443 -3.324 -1.137
H -0.028 2.803 -0.932
H -1.531 -0.499 0.035
C -0.539 1.983 -0.430
C -0.197 -2.967 1.598
C -1.346 0.498 -2.338

Rotational constants (GHz): 0.552, 0.254, 0.199

## CC(C)(C)[C@@H]1C[C@@H](CN)C1, C9H19N

29
C9H19N
H -0.579 -0.195 4.442
C 0.470 0.004 -1.583
H 0.810 -2.124 -1.834
C 1.377 -1.192 -1.865
H -0.779 1.903 0.096
C -1.073 0.902 0.410
H 0.052 -1.431 3.606
H -1.244 -0.848 -2.605
H -2.150 0.794 0.287
H -2.313 0.108 2.841
C -1.386 -0.407 2.581
C -0.173 -0.194 -0.210
H 1.548 0.485 0.984
H 1.835 -1.108 -2.852
C 0.682 -0.168 1.080
H -0.229 0.171 -3.631
C 1.297 1.285 -1.667
H 2.122 1.282 -0.954
H 1.727 1.378 -2.665
C -0.492 0.541 1.798
H -0.732 -1.132 -0.246
H -0.216 1.385 2.433
N -0.814 -0.948 3.809
H 1.011 -1.127 1.483
H -1.669 -1.248 1.943
H 0.691 2.172 -1.486
H -1.306 0.909 -2.442
C -0.643 0.062 -2.627
H 2.177 -1.258 -1.126

Rotational constants (GHz): 2.699, 0.670, 0.644

## CC(C)(C)[C@H]1C[C@H](CO)[C@@]2(Br)SC[C@H](CCC(=O)c3cnon3)[C@@H]12, C17H25BrN2O3S

49
C17H25BrN2O3S
H -1.315 3.272 0.120
H 0.151 3.246 -1.684
H 1.573 -2.834 -2.325
C 0.802 0.529 0.280
O -3.344 1.648 -0.125
C 3.280 0.215 0.044
H 0.743 -0.613 -3.237
C 1.146 -0.812 -0.448
H -5.662 -0.013 0.499
H -1.259 1.002 2.183
H 3.063 -1.521 -1.250
H 4.486 -1.415 0.698
H 0.429 0.274 1.271
C -0.176 -0.831 -2.691
C 2.544 -0.588 -1.035
C -3.833 0.388 1.764
H -0.983 1.021 -0.860
H -0.050 -3.505 -2.213
C -1.183 -1.742 -0.582
O -4.518 -0.897 3.312
H -1.690 -0.807 -0.349
H 0.024 2.993 1.221
C -5.088 -0.166 1.394
C 0.629 2.305 -1.418
S 2.231 2.667 -0.658
H 4.519 -0.026 1.781
C 0.694 -2.907 -1.685
H 1.297 -1.512 0.375
C 0.119 -1.523 -1.358
C 3.868 -0.646 1.162
H -0.737 0.094 -2.579
H 2.598 -0.694 2.616
H -1.874 -2.350 -1.169
C -2.981 1.325 0.986
H -0.775 -1.496 -3.315
C 2.188 1.227 0.445
H -0.987 -2.265 0.356
H 0.976 -3.439 -0.775
C -0.769 2.499 0.661
H -2.036 2.533 2.414
H 0.779 1.717 -2.321
O 2.926 -1.329 1.973
Br 2.455 1.886 2.305
H 4.125 0.759 -0.383
N -3.505 -0.075 2.940
N -5.498 -0.949 2.347
C -1.720 1.827 1.639
C -0.162 1.536 -0.367
H 2.502 -0.005 -1.958

Rotational constants (GHz): 0.257, 0.127, 0.113

## CC(C)(C)[C@H]1C[C@@H](CO)[C@]2(Br)SC[C@@H](CCC(=O)c3cnon3)[C@H]12, C17H25BrN2O3S

49
C17H25BrN2O3S
C 1.490 0.183 -3.051
C -0.747 -2.256 -0.281
H -1.690 1.609 -0.399
H -1.815 -2.069 -0.110
H 1.419 -3.873 -0.109
C -0.434 -1.879 -1.718
H 1.867 0.730 -3.916
N 2.400 0.695 4.045
H -0.459 -3.789 1.203
N 1.932 0.072 6.163
H -1.758 -0.090 -4.178
H 0.155 2.328 -2.006
Br 1.831 -1.626 0.910
H 0.034 2.374 -3.761
S -0.842 -0.828 2.126
H 0.248 2.865 0.128
C -0.052 -1.155 0.534
H -0.319 0.364 -5.094
C -0.671 -0.185 -4.220
C -0.240 2.344 0.953
C -0.629 -0.359 -1.732
C -0.497 -3.709 0.112
H -0.425 -1.236 -4.365
H -2.289 1.072 2.143
H 2.013 0.562 -2.172
C -0.024 0.371 -2.950
C -1.903 0.423 1.360
O 0.643 -4.292 -0.488
H 1.451 1.160 1.692
H 0.880 0.535 -0.449
C 0.290 1.758 3.368
H -0.017 0.789 6.227
H 0.595 -2.154 -1.948
C -1.025 1.172 0.350
C -0.124 0.128 -0.348
H -2.738 -0.069 0.861
H 1.518 2.853 2.090
C 1.177 1.051 4.327
H -0.945 3.048 1.398
H -1.081 -2.395 -2.426
H -1.711 -0.173 -1.764
H -1.404 2.046 -2.792
C -0.330 1.866 -2.866
O -0.791 2.151 3.755
H 1.762 -0.864 -3.180
C 0.887 0.659 5.661
H -1.340 -4.307 -0.231
C 0.831 2.007 1.985
O 2.879 0.092 5.165

Rotational constants (GHz): 0.303, 0.143, 0.120